Isomers of C12H12N6OS2 (computed, gas phase, 298.15 K, ±4 kJ/mol)

isomer: enthalpy above the lowest of these (kJ/mol)
- O=C(N[C@@H]1CSC[C@@H]1/N=N/c1ccccc1)c1nnsn1: 0.0
- O[C@@H](CNc1nnsc1S)Cc1ccc2ncnnc2c1: 36.3
- CSc1[nH]cnc1N(CSc1conn1)c1ccncc1: 62.6